# Computed geometry (isolated molecules, Å, at the energy minimum)

## CC(C)(C)[C@H]1CC[C@]2(C#N)CCC[C@H](CCc3cnc[nH]3)[C@H]2O1, C19H29N3O

Rotational constants (GHz): 0.307, 0.259, 0.188

52
CC(C)(C)[C@H]1CC[C@]2(C#N)CCC[C@H](CCc3cnc[nH]3)[C@H]2O1
C -1.052 0.166 -0.594
H -0.880 3.575 -0.067
H -4.111 -1.317 0.084
H 3.754 -1.777 0.364
C -2.801 1.878 -0.222
C -1.744 -1.114 1.365
C 1.251 3.296 2.724
C 2.181 -1.555 -1.089
N 1.207 2.637 3.934
H 2.556 -0.456 -2.922
H 2.557 0.553 -1.473
C -3.774 0.820 0.285
H -3.018 2.838 0.248
C -3.455 -0.542 -0.315
C 2.689 -1.544 0.352
C -1.649 -2.257 -0.784
C -0.410 2.638 -0.373
C -1.995 -0.942 -0.076
H -2.932 2.017 -1.301
C -0.163 -2.572 -0.673
N 0.929 1.194 2.280
H 1.489 3.575 -0.027
H 2.559 -0.566 0.811
H -4.800 1.098 0.041
C 0.657 -1.383 -1.153
H -2.254 -3.067 -0.374
O 0.299 -0.216 -0.398
H 0.905 0.563 4.319
H 0.392 -1.189 -2.204
H 2.181 -2.287 0.968
H -3.710 0.761 1.374
H 0.067 -3.449 -1.276
N -1.511 -1.260 2.489
H 1.600 1.846 -0.283
H 3.926 -0.505 -1.811
C 2.841 -0.419 -1.869
H -1.240 0.258 -1.676
H -1.925 -2.142 -1.836
H 0.094 -2.802 0.363
C -1.343 1.509 0.067
C 1.077 2.426 1.681
C 1.015 2.621 0.205
H 2.112 -2.971 -2.744
H -0.353 2.658 -1.466
H -1.248 1.387 1.150
C 2.565 -2.878 -1.754
H 0.740 0.330 1.796
H 1.413 4.359 2.669
C 1.007 1.378 3.623
H 3.648 -2.921 -1.878
H 2.266 -3.738 -1.157
H -3.607 -0.514 -1.398

## CC(C)(C)[C@H]1CC[C@]2(C#N)CCC[C@H](CCc3cnc[nH]3)[C@@H]2O1, C19H29N3O

Rotational constants (GHz): 0.339, 0.189, 0.147

52
CC(C)(C)[C@H]1CC[C@]2(C#N)CCC[C@H](CCc3cnc[nH]3)[C@@H]2O1
C 1.000 1.952 1.552
H 1.837 -0.260 0.022
C 2.362 2.475 1.245
C -0.814 -2.658 0.038
C -3.558 -0.238 -0.306
C 2.047 -1.313 -0.158
H 3.110 -1.402 -0.381
C -2.279 -2.340 0.317
C 1.228 -1.839 -1.335
C -0.282 -1.749 -1.063
C -1.302 1.431 0.581
H -2.032 1.792 -1.407
H -3.235 -0.466 -1.324
H -1.649 1.619 1.604
N 4.242 3.350 0.330
H -0.793 -2.029 -1.993
H -2.652 -2.958 1.132
C 0.037 2.138 0.384
H -0.463 -0.438 1.225
C 4.498 2.959 1.552
O -0.648 -0.376 -0.831
C 2.910 3.051 0.131
C -2.497 -0.833 0.632
C -2.364 1.958 -0.379
H 1.076 0.893 1.814
H -2.869 -2.588 -0.567
C -3.704 1.268 -0.152
H -4.074 1.503 0.850
N 3.398 2.423 2.151
C 1.540 -0.993 -2.570
H 0.595 2.456 2.434
C -1.155 -0.085 0.454
C -2.920 -0.671 2.029
H -4.447 1.636 -0.860
C 1.603 -3.292 -1.620
N -3.234 -0.540 3.135
H 2.636 -3.347 -1.965
H 2.607 -1.022 -2.789
H 5.447 3.036 2.054
H 1.856 -1.875 0.758
H 3.348 2.057 3.084
H 0.493 1.774 -0.538
H 1.517 -3.917 -0.731
H -0.728 -3.693 -0.291
H -4.507 -0.751 -0.138
H 1.004 -1.371 -3.443
H -0.222 -2.566 0.949
H 1.249 0.044 -2.413
H -0.143 3.207 0.247
H 0.969 -3.717 -2.401
H 2.424 3.270 -0.804
H -2.464 3.035 -0.242

## CC(C)(C)[C@H]1CC[C@]2(C)C[C@@H]2S1, C11H20S

Rotational constants (GHz): 1.609, 0.532, 0.472

32
CC(C)(C)[C@H]1CC[C@]2(C)C[C@@H]2S1
C 2.012 0.440 -0.475
H -0.413 1.346 0.880
H -3.400 -2.123 -0.829
H -4.452 -0.074 0.154
C -1.247 -0.557 1.455
C -0.071 0.323 1.049
H 0.783 -1.269 -0.100
C -2.376 -0.586 0.435
H 2.533 -1.117 -1.901
S -0.450 0.062 -1.662
H -1.651 -0.194 2.401
C -3.688 -0.030 0.930
C 2.986 -0.042 0.603
H 1.965 0.371 -2.657
H -1.636 -2.461 -0.496
H 3.055 -1.131 0.609
H 0.643 0.347 1.873
H -0.883 -1.570 1.643
H 2.929 2.375 -0.718
H -3.576 1.011 1.238
C 0.624 -0.191 -0.205
H 3.981 0.356 0.400
C -2.061 -0.354 -1.020
H -2.817 0.182 -1.579
H 2.698 0.289 1.599
C 1.953 1.967 -0.455
H 1.221 2.341 -1.169
C 2.548 -0.029 -1.829
H -4.045 -0.600 1.790
H 3.579 0.307 -1.952
C -2.433 -1.732 -0.545
H 1.692 2.342 0.534

## CC(C)(C)[C@H]1CC[C@@]2(C)C[C@H]2S1, C11H20S

Rotational constants (GHz): 1.610, 0.531, 0.475

32
CC(C)(C)[C@H]1CC[C@@]2(C)C[C@H]2S1
H 3.461 -1.859 -0.780
H -2.995 2.342 1.413
C 0.464 -0.178 -0.430
C 2.395 -1.760 -0.575
H 2.208 -2.201 0.403
H 2.209 1.320 -2.100
C -3.807 0.013 0.278
H -0.003 -0.844 -1.163
H -3.863 -0.694 -0.551
C 1.995 -0.284 -0.633
H -2.448 1.918 -0.998
H 2.465 1.536 0.460
H 3.834 0.442 0.226
H -1.296 1.843 1.863
H 0.467 -1.495 1.274
H 2.603 0.064 1.429
H 1.798 -0.247 -2.797
H 0.267 0.200 1.679
S -0.089 1.518 -0.818
C -0.021 -0.571 0.962
H -4.393 0.894 0.016
H 1.853 -2.341 -1.323
H -1.754 -1.633 0.314
C 2.377 0.247 -2.016
C -1.526 -0.801 0.988
H -4.269 -0.451 1.151
H 3.435 0.057 -2.203
C -2.134 1.727 1.190
H -1.835 -1.117 1.988
C 2.764 0.489 0.437
C -1.785 1.487 -0.261
C -2.374 0.380 0.574